Calculated reaction energies (gas phase, 298.15 K, from a machine-learned potential, ±3 kJ/mol):

| reaction | type | ΔH (kJ/mol) |
| --- | --- | --- |
| CC(=O)OC1CCC(CN)C1 + C -> CC(=O)OC1CCC(C)C1 + CN | exchange of groups with methane | 19 |